Conformers of C1CS[C@H]2CCS[C@H]2C1 (calculated, gas phase, atoms numbered as in the SMILES, hydrogens last, machine-learned potential, ±0.004 eV)

{"conformer": "1", "shape": "C5 on C4 equatorial; S7 on C8 axial", "relative_energy_ev": 0.000}
{"conformer": "2", "shape": "differs in other angles", "relative_energy_ev": 0.161}